Bond lengths and angles (computed, gas phase, atoms numbered as in the SMILES, hydrogens last):

CC(C)c1cc(C(C)C)on1:

bond: length (Å)
C1-C2: 1.527
C2-C3: 1.527
C2-C4: 1.496
C4:C5: 1.425
C5:C6: 1.356
C6-C7: 1.491
C7-C8: 1.528
C7-C9: 1.528
C6:O10: 1.345
O10:N11: 1.400
N11:C4: 1.308

angle: value (degrees)
C1-C2-C3: 111.0
C1-C2-C4: 110.6
C3-C2-C4: 110.6
C2-C4-C5: 128.6
C2-C4-N11: 120.1
C5-C4-N11: 111.3
C4-C5-C6: 104.2
C5-C6-C7: 133.5
C5-C6-O10: 109.7
C7-C6-O10: 116.8
C6-C7-C8: 110.8
C6-C7-C9: 110.8
C8-C7-C9: 111.0
C6-O10-N11: 109.0

CC(C)c1cc(CC(=O)O)on1:

bond: length (Å)
C1-C2: 1.527
C2-C3: 1.527
C2-C4: 1.496
C4:C5: 1.427
C5:C6: 1.353
C6-C7: 1.486
C7-C8: 1.504
C8=O9: 1.201
C8-O10: 1.347
C6:O11: 1.346
O11:N12: 1.399
N12:C4: 1.307

angle: value (degrees)
C1-C2-C3: 111.0
C1-C2-C4: 110.6
C3-C2-C4: 110.3
C2-C4-C5: 128.1
C2-C4-N12: 120.3
C5-C4-N12: 111.6
C4-C5-C6: 103.7
C5-C6-C7: 135.8
C5-C6-O11: 110.2
C7-C6-O11: 114.0
C6-C7-C8: 115.1
C7-C8-O9: 127.2
C7-C8-O10: 109.9
O9-C8-O10: 122.8

CC(C)c1cc(F)on1:

bond: length (Å)
C1-C2: 1.527
C2-C3: 1.527
C2-C4: 1.495
C4:C5: 1.426
C5:C6: 1.348
C6-F7: 1.306
C6:O8: 1.321
O8:N9: 1.413
N9:C4: 1.310

angle: value (degrees)
C1-C2-C3: 111.2
C1-C2-C4: 110.6
C3-C2-C4: 110.5
C2-C4-C5: 128.3
C2-C4-N9: 119.5
C5-C4-N9: 112.1
C4-C5-C6: 101.8
C5-C6-F7: 131.5
C5-C6-O8: 113.4
F7-C6-O8: 115.1
C6-O8-N9: 107.0
O8-N9-C4: 105.7

CC(C)c1cc(O)no1:

bond: length (Å)
C1-C2: 1.528
C2-C3: 1.528
C2-C4: 1.491
C4:C5: 1.356
C5:C6: 1.418
C6-O7: 1.341
C6:N8: 1.305
N8:O9: 1.401
O9:C4: 1.346

angle: value (degrees)
C1-C2-C3: 111.1
C1-C2-C4: 110.8
C3-C2-C4: 110.8
C2-C4-C5: 133.2
C2-C4-O9: 116.7
C5-C4-O9: 110.2
C4-C5-C6: 103.0
C5-C6-O7: 125.1
C5-C6-N8: 113.1
O7-C6-N8: 121.9
C6-N8-O9: 104.6
N8-O9-C4: 109.1

CC(C)c1cc([S@](C)=O)no1:

bond: length (Å)
C1-C2: 1.523
C2-C3: 1.529
C2-C4: 1.491
C4:C5: 1.359
C5:C6: 1.416
C6-S7: 1.788
S7-C8: 1.795
S7=O9: 1.479
C6:N10: 1.306
N10:O11: 1.393
O11:C4: 1.349

angle: value (degrees)
C1-C2-C3: 111.4
C1-C2-C4: 110.5
C3-C2-C4: 110.6
C2-C4-C5: 133.8
C2-C4-O11: 116.4
C5-C4-O11: 109.9
C4-C5-C6: 103.0
C5-C6-S7: 124.7
C5-C6-N10: 113.1
S7-C6-N10: 122.1
C6-S7-C8: 95.4
C6-S7-O9: 105.5
C8-S7-O9: 108.1
C6-N10-O11: 104.8

CC(C)c1cc([Si](C)(C)C)no1:

bond: length (Å)
C1-C2: 1.528
C2-C3: 1.528
C2-C4: 1.492
C4:C5: 1.356
C5:C6: 1.430
C6-Si7: 1.878
Si7-C8: 1.866
Si7-C9: 1.866
Si7-C10: 1.858
C6:N11: 1.313
N11:O12: 1.405
O12:C4: 1.344

angle: value (degrees)
C1-C2-C3: 111.0
C1-C2-C4: 110.8
C3-C2-C4: 110.8
C2-C4-C5: 133.5
C2-C4-O12: 116.8
C5-C4-O12: 109.7
C4-C5-C6: 104.7
C5-C6-Si7: 130.2
C5-C6-N11: 110.5
Si7-C6-N11: 119.3
C6-Si7-C8: 107.8
C6-Si7-C9: 107.7
C6-Si7-C10: 108.5
C8-Si7-C9: 109.9